Computed forces (eV/Å, ±0.009) and positions (Å), distorted molecules. Atoms in the order of the SMILES, hydrogens last

**C[S@](=O)[C@H]1CC[C@@H](S)C1**

Energy above the relaxed shape: 1.121 eV

{"atoms": ["C", "S", "O", "C", "C", "C", "C", "S", "C", "H", "H", "H", "H", "H", "H", "H", "H", "H", "H", "H", "H"],
 "forces": [[-0.005, 0.009, 0.009], [-0.011, 0.082, -0.212], [0.024, -0.023, 0.098], [0.268, -0.263, -0.911], [-0.148, -0.292, -1.975], [1.199, -3.584, 8.18], [0.551, 1.173, -1.336], [-0.284, -0.139, 0.034], [0.617, 0.515, -0.71], [0.009, -0.006, 0.008], [-0.013, 0.009, 0.013], [0.0, -0.01, -0.001], [-0.009, 0.01, 0.01], [-0.015, 0.057, 0.038], [0.009, 0.225, 0.265], [-1.485, 0.967, -0.58], [-0.651, 1.338, -2.817], [-0.063, -0.065, 0.006], [0.014, 0.004, -0.01], [0.01, -0.013, 0.026], [-0.016, 0.004, -0.134]],
 "positions": [[-0.18, -1.942, -2.144], [0.783, -0.479, -1.754], [1.934, -0.953, -0.939], [-0.405, 0.285, -0.614], [-0.672, -0.567, 0.637], [-0.779, 0.539, 1.576], [0.328, 1.476, 1.405], [2.007, 0.953, 1.878], [0.149, 1.64, -0.11], [-1.1, -1.648, -2.649], [0.433, -2.547, -2.808], [-0.389, -2.489, -1.228], [-1.304, 0.434, -1.215], [-1.571, -1.172, 0.545], [0.178, -1.233, 0.801], [-1.723, 0.943, 1.769], [-0.586, 0.01, 2.754], [0.186, 2.419, 1.929], [2.183, 0.066, 0.882], [-0.584, 2.422, -0.31], [1.078, 1.928, -0.602]]}

**C=CCCN=C=O**

Energy above the relaxed shape: 1.315 eV

{"atoms": ["C", "C", "C", "C", "N", "C", "O", "H", "H", "H", "H", "H", "H", "H"],
 "forces": [[-0.286, 0.839, 1.13], [0.503, -0.757, -1.446], [-0.203, -2.26, 4.199], [0.243, 1.88, -3.657], [-5.219, -1.82, 0.033], [16.693, 6.593, -0.024], [-12.849, -4.642, 0.274], [0.402, -0.624, -0.846], [0.254, 0.218, -0.334], [-0.429, 0.525, 1.186], [-0.098, 0.258, -0.234], [0.444, -0.181, -1.681], [0.774, 0.219, 0.48], [-0.229, -0.249, 0.922]],
 "positions": [[-0.584, -1.546, 1.041], [0.354, -1.095, 0.206], [1.088, 0.236, 0.288], [0.66, 1.125, -0.743], [-0.669, 1.608, -0.646], [-1.786, 0.959, -0.675], [-2.786, 0.595, -0.638], [-0.896, -0.912, 1.912], [-1.091, -2.506, 0.982], [0.643, -1.699, -0.709], [2.161, 0.017, 0.281], [0.845, 0.63, 1.349], [1.203, 2.054, -0.798], [0.851, 0.738, -1.785]]}

**C#C[C@](O)(C#N)Cc1ccccc1**

Energy above the relaxed shape: 10.344 eV

{"atoms": ["C", "C", "C", "O", "C", "N", "C", "C", "C", "C", "C", "C", "C", "H", "H", "H", "H", "H", "H", "H", "H", "H"],
 "forces": [[4.743, 6.096, 6.372], [-11.233, -9.932, -12.609], [6.018, 7.647, 12.016], [-3.066, -2.84, -4.213], [-0.352, 2.773, -2.572], [0.321, -5.16, 2.324], [5.42, -0.112, -7.462], [-3.738, 3.351, 1.162], [4.228, -2.079, -3.515], [-2.111, 0.863, 3.753], [-2.194, -0.941, -8.29], [10.733, 6.664, 17.451], [-10.706, -10.036, -12.387], [-0.669, -0.226, -0.555], [1.998, 3.109, 1.994], [-1.025, -0.566, 2.857], [-0.338, -0.886, 0.903], [-1.916, -1.086, 2.112], [0.583, -0.86, 0.722], [1.895, 0.625, 2.837], [-0.699, 1.054, -2.439], [2.109, 2.541, -0.459]],
 "positions": [[-3.22, -1.673, -2.63], [-2.596, -0.82, -1.75], [-1.673, -0.498, -0.979], [-1.972, -0.905, 0.639], [-1.754, 1.207, -0.939], [-1.828, 2.35, -1.375], [-0.281, -0.807, -0.874], [0.863, -0.237, -0.047], [1.155, 1.193, -0.084], [2.179, 1.573, 0.814], [2.267, 0.936, 2.213], [1.641, -0.388, 2.148], [1.021, -0.779, 1.237], [-3.741, -2.006, -3.476], [-1.553, -0.293, 1.145], [0.138, -0.423, -2.12], [-0.081, -1.817, -1.194], [1.436, 1.722, -1.128], [2.481, 2.619, 0.597], [2.954, 1.471, 2.721], [1.788, -0.974, 3.182], [0.346, -1.818, 1.384]]}

**C=C[C@H](CN)O/C=C/Oc1ccccc1**

Energy above the relaxed shape: 0.458 eV

{"atoms": ["C", "C", "C", "C", "N", "O", "C", "C", "O", "C", "C", "C", "C", "C", "C", "H", "H", "H", "H", "H", "H", "H", "H", "H", "H", "H", "H", "H", "H", "H"],
 "forces": [[-2.642, 0.389, 1.757], [3.684, -0.091, -0.538], [-1.303, -0.313, 0.322], [-2.265, 0.049, -1.048], [1.736, -0.07, 0.547], [0.001, 0.943, -0.743], [-0.349, -1.039, 1.16], [-0.21, -0.985, 0.13], [0.055, 0.963, -0.473], [-1.086, -0.634, 0.867], [-0.029, 0.497, -0.657], [0.652, 1.758, -0.486], [-1.008, -0.575, -0.385], [1.714, -0.874, 1.148], [0.866, 1.204, -1.038], [-0.126, -0.196, -0.94], [0.881, -0.034, 0.514], [-0.374, -0.08, -0.802], [0.18, 0.272, -0.181], [0.502, -0.184, 0.553], [-0.056, 0.053, 0.283], [-0.07, 0.06, -0.312], [0.058, 0.114, -0.011], [-0.094, 0.272, -0.005], [0.461, -0.092, -0.409], [0.084, -0.054, 0.099], [-0.047, -1.451, 0.704], [0.163, 0.111, 0.067], [-1.493, 0.638, -0.555], [0.12, -0.652, 0.435]],
 "positions": [[-1.469, 2.233, -0.163], [-0.487, 2.188, -1.001], [1.017, 2.272, -0.588], [1.63, 3.61, -0.98], [2.968, 3.822, -0.634], [1.813, 1.279, -1.228], [1.633, 0.013, -0.865], [0.891, -0.415, 0.172], [0.985, -1.788, 0.502], [-0.192, -2.456, 0.631], [-0.139, -3.705, 1.285], [-1.308, -4.436, 1.487], [-2.525, -3.903, 1.112], [-2.61, -2.688, 0.445], [-1.453, -1.955, 0.258], [-1.319, 2.343, 0.935], [-2.516, 2.231, -0.54], [-0.607, 2.113, -2.054], [1.062, 2.093, 0.501], [1.448, 3.729, -2.075], [1.006, 4.394, -0.559], [3.091, 3.822, 0.378], [3.536, 3.058, -0.983], [2.231, -0.712, -1.411], [0.193, 0.139, 0.806], [0.826, -4.089, 1.573], [-1.233, -5.356, 1.965], [-3.433, -4.484, 1.262], [-3.53, -2.307, 0.158], [-1.517, -0.988, -0.277]]}